Vibrations (calculated, isolated molecules, harmonic)

**C=CNNc1[nH]cnc1C, C6H10N4**

Vibrational wavenumbers, cm⁻¹: 35, 77, 94, 155, 222, 247, 271, 308, 380, 480, 502, 589, 624, 666, 680, 705, 722, 756, 802, 853, 900, 958, 980, 992, 1011, 1042, 1062, 1101, 1162, 1239, 1281, 1294, 1329, 1390, 1421, 1456, 1472, 1483, 1492, 1504, 1523, 1551, 1671, 1697, 3032, 3095, 3120, 3172, 3185, 3264, 3269, 3462, 3591, 3676
Zero-point energy: 437 kJ/mol
Entropy at 298.15 K (vibrations below 60 cm^-1 counted as 60): 408.8 J/(mol K)
Rotational constants (GHz): 2.224, 1.015, 0.849

**C=CNNc1cc[nH]c1, C6H9N3**

Vibrational wavenumbers, cm⁻¹: 53, 65, 161, 236, 280, 354, 424, 443, 584, 606, 629, 646, 687, 696, 753, 765, 822, 842, 851, 902, 988, 992, 1006, 1067, 1083, 1091, 1166, 1227, 1287, 1319, 1333, 1409, 1440, 1485, 1496, 1518, 1548, 1634, 1705, 3170, 3183, 3249, 3274, 3275, 3280, 3472, 3574, 3703
Zero-point energy: 393 kJ/mol
Entropy at 298.15 K (vibrations below 60 cm^-1 counted as 60): 380.4 J/(mol K)
Rotational constants (GHz): 3.997, 1.020, 0.924

**C=CNS(=O)(=O)c1cnc(C=C)cn1, C8H9N3O2S**

Vibrational wavenumbers, cm⁻¹: 31, 39, 67, 103, 122, 136, 181, 222, 236, 283, 354, 367, 386, 410, 451, 480, 505, 542, 581, 619, 646, 672, 691, 706, 813, 848, 870, 877, 940, 970, 972, 1005, 1011, 1015, 1045, 1052, 1156, 1195, 1212, 1224, 1261, 1321, 1328, 1331, 1335, 1358, 1431, 1452, 1482, 1502, 1564, 1603, 1680, 1699, 3161, 3163, 3176, 3182, 3208, 3217, 3262, 3267, 3574
Zero-point energy: 446 kJ/mol
Entropy at 298.15 K (vibrations below 60 cm^-1 counted as 60): 481.6 J/(mol K)
Rotational constants (GHz): 1.221, 0.366, 0.330

**C=CNc1c(Br)c(OC)c(NC(=O)c2ccsc2)c(Cl)c1C(=O)O, C15H12BrClN2O4S**

Vibrational wavenumbers, cm⁻¹: 22, 31, 33, 48, 57, 65, 72, 80, 100, 106, 118, 134, 158, 165, 169, 181, 195, 202, 227, 250, 269, 294, 322, 336, 358, 373, 403, 427, 443, 467, 500, 538, 556, 573, 578, 595, 617, 637, 648, 663, 694, 702, 709, 734, 745, 775, 801, 816, 820, 829, 847, 870, 896, 919, 921, 947, 970, 990, 1012, 1030, 1092, 1100, 1119, 1180, 1181, 1192, 1217, 1224, 1234, 1271, 1286, 1326, 1351, 1398, 1425, 1438, 1447, 1450, 1474, 1490, 1496, 1499, 1511, 1536, 1563, 1597, 1625, 1695, 1754, 1779, 3031, 3108, 3162, 3164, 3192, 3235, 3243, 3258, 3263, 3573, 3603, 3760
Zero-point energy: 661 kJ/mol
Entropy at 298.15 K (vibrations below 60 cm^-1 counted as 60): 693.2 J/(mol K)
Rotational constants (GHz): 0.278, 0.104, 0.082

**C=CNc1c(NN)cccc1NCc1ncno1, C11H14N6O**

Vibrational wavenumbers, cm⁻¹: 24, 29, 45, 63, 80, 106, 140, 153, 174, 200, 233, 248, 296, 331, 351, 365, 372, 398, 472, 526, 539, 556, 600, 639, 649, 652, 681, 699, 716, 748, 770, 783, 800, 822, 828, 866, 869, 902, 922, 924, 972, 975, 982, 986, 1007, 1024, 1029, 1101, 1151, 1183, 1186, 1208, 1235, 1238, 1260, 1266, 1294, 1309, 1325, 1330, 1336, 1360, 1404, 1412, 1454, 1474, 1489, 1503, 1522, 1525, 1559, 1618, 1646, 1652, 1689, 1693, 3066, 3123, 3153, 3180, 3183, 3198, 3210, 3259, 3275, 3447, 3498, 3555, 3559, 3577
Zero-point energy: 677 kJ/mol
Entropy at 298.15 K (vibrations below 60 cm^-1 counted as 60): 541.8 J/(mol K)
Rotational constants (GHz): 0.568, 0.297, 0.264

**C=CNc1cc(B(O)O)cc2cc(S(N)(=O)=O)c(C)cc12, C13H15BN2O4S**

Vibrational wavenumbers, cm⁻¹: 37, 41, 46, 62, 71, 91, 95, 128, 145, 173, 174, 198, 215, 225, 233, 276, 282, 317, 323, 354, 379, 404, 410, 418, 440, 456, 473, 488, 498, 518, 546, 554, 579, 592, 617, 630, 659, 679, 682, 702, 706, 748, 784, 832, 842, 882, 885, 894, 910, 922, 950, 952, 968, 1005, 1025, 1038, 1040, 1068, 1098, 1104, 1146, 1193, 1204, 1229, 1257, 1282, 1305, 1326, 1335, 1357, 1385, 1402, 1404, 1420, 1424, 1438, 1451, 1479, 1487, 1499, 1515, 1550, 1591, 1614, 1643, 1672, 1700, 3050, 3122, 3140, 3157, 3182, 3187, 3192, 3205, 3205, 3263, 3526, 3620, 3639, 3879, 3883
Zero-point energy: 726 kJ/mol
Entropy at 298.15 K (vibrations below 60 cm^-1 counted as 60): 619.0 J/(mol K)
Rotational constants (GHz): 0.422, 0.161, 0.120